## Calculated acidities of CCC(=O)Nc1cccc(C#N)c1 (gas phase, 298.15 K, ±0.6 kcal/mol)

{"ion_formed": "CCC(=O)[N-]c1cccc(C#N)c1", "atom": "N", "deprotonation_enthalpy_kcal_per_mol": 338.0}
{"ion_formed": "C[CH-]C(=O)Nc1cccc(C#N)c1", "atom": "C", "deprotonation_enthalpy_kcal_per_mol": 358.6}